# Geometry (calculated, isolated molecules, Å, at the energy minimum)

## CC[C@@H]1CCCC[C@](N)([Si](C)(C)CO[C@@]23CCC[C@@H]2CC3)C1, C19H37NOSi

59
C19H37NOSi
H -0.5002 -1.0748 -0.5740
C -1.0564 1.4020 0.3382
H 3.7610 -0.2017 -0.9373
H -1.9203 -3.6226 2.3967
C 2.3924 2.3532 0.4654
C -2.9997 2.7879 -0.6470
H -1.1918 -5.1102 3.0054
H -2.7444 0.6439 -0.7182
H 2.3879 -1.1143 -1.5574
C -0.1158 0.9347 -0.7904
H -0.1322 -3.9150 0.7779
H 2.5646 -0.6202 1.7959
C 1.5486 -0.3660 1.4625
H -0.3908 3.7843 -3.8984
H 0.7017 -1.4782 4.1694
N -0.6253 -0.3669 -1.2912
Si 1.6380 0.7273 -0.0778
H -1.3597 1.1453 -5.1229
H -0.0664 -0.6648 -2.0825
C 2.1508 -3.2086 2.4752
C -0.6569 1.9761 -5.0472
H 0.1774 -3.8372 4.6048
H -3.1505 3.5269 0.1442
H -1.3924 -3.0572 4.7256
C -1.0033 -4.0560 2.8016
C -1.1190 2.9714 -3.9905
C 0.0608 -2.0035 3.4617
C 0.1477 -3.8423 1.8264
H 2.5863 3.0066 -0.3861
C -0.0451 1.8940 -1.9857
H -2.0492 3.4328 -4.3303
C -0.5702 -3.2708 4.0448
H 1.0734 0.1724 2.2924
H 0.5120 2.7938 -1.6997
H 0.5576 1.3979 -2.7527
C 2.7466 -0.1099 -1.3294
H 3.3438 2.1866 0.9746
H 1.3788 -5.2159 3.0600
C 0.8046 -2.4891 2.2167
H -1.2771 3.9719 -1.1939
H 2.9009 -2.9406 1.7330
H 2.8033 0.4527 -2.2624
H -0.5927 2.4504 -6.0259
C -2.0536 3.3832 -1.6921
C 1.4674 -4.5684 2.1886
H -2.6197 4.0939 -2.2990
H -0.7164 2.3711 0.7194
H -0.7264 -1.3189 3.1339
H 1.7362 2.8874 1.1540
O 0.8196 -1.5551 1.1573
C -1.3675 2.3618 -2.6078
H 0.3247 1.5608 -4.8231
H -3.1386 1.2801 0.8600
H 1.9122 -5.1387 1.3773
H -3.9792 2.6270 -1.1036
H 2.5710 -3.0832 3.4726
H -2.0213 1.4937 -2.7389
H -0.9467 0.6923 1.1636
C -2.5402 1.4666 -0.0340

Rotational constants (GHz): 0.449, 0.134, 0.123

## CC[C@@H]1CCCC[C@H](P(C)C)C1, C11H23P

35
C11H23P
H 1.2822 2.2867 0.3589
C -0.1381 0.6115 -1.4334
H -0.9667 -1.5465 4.3035
C -0.7242 0.2769 -2.8071
C 0.0443 -0.6468 -0.5786
H 2.1487 -1.1584 1.5217
H -0.8620 1.2518 -0.9126
H -2.8082 0.4985 -2.2644
H 0.8958 2.3342 -2.1496
H -2.5515 -0.3584 -3.7819
H -0.6422 0.0680 3.6441
C 1.7081 -0.1749 1.3276
H 0.6899 -1.0682 3.9479
H 1.7359 0.3659 2.2759
H 2.7073 2.4827 -0.6334
H -2.9106 -1.8762 2.3640
H 1.8148 0.8500 -2.2818
H -0.0852 -0.4677 -3.2917
P -0.5324 -1.6935 1.9271
C -2.3083 -1.2805 1.6785
H -2.2564 -1.1742 -2.2567
H -0.6751 1.1732 -3.4306
H 0.8848 -1.2364 -0.9581
C 2.5893 0.5601 0.3150
H -2.6205 -1.5271 0.6646
C 1.1494 1.4135 -1.6176
H 2.9115 -0.1326 -0.4663
H -2.5065 -0.2226 1.8634
C 0.2413 -0.3488 0.9151
H -0.3013 0.5752 1.1486
H -0.8382 -1.2762 -0.7074
C 1.9310 1.7683 -0.3537
C -0.3418 -0.9816 3.6121
H 3.4989 0.8736 0.8303
C -2.1640 -0.2198 -2.7734

Rotational constants (GHz): 0.953, 0.588, 0.395